# Reaction enthalpies from bond strengths, calculated (isolated molecules, 298.15 K, bond dissociation enthalpies in kcal/mol, from a machine-learned potential, ±0.6 kcal/mol)

CCC1CCC(C=O)CC1Br + [H][H] -> CC + O=CC1CCCC(Br)C1; broken C-C in CCC1CCC(C=O)CC1Br 85.3, H-H in [H][H] 104.1; formed C-H in CC 101.0, C-H in O=CC1CCCC(Br)C1 96.2; ΔH 189.4 - 197.2 = -7.8 kcal/mol

CCC1CCC(CC)C(C(C)C)C1 + S -> CCS + CCC1CCCC(C(C)C)C1; broken C-C in CCC1CCC(CC)C(C(C)C)C1 85.9, S-H in S 90.9; formed C-S in CCS 74.3, C-H in CCC1CCCC(C(C)C)C1 98.7; ΔH 176.8 - 173.0 = 3.8 kcal/mol

CCC1CCC(Cl)C([N+](=O)[O-])C1 + CCl -> C + CCC1CCC(Cl)(Cl)C([N+](=O)[O-])C1; broken H-C in CCC1CCC(Cl)C([N+](=O)[O-])C1 98.6, C-Cl in CCl 83.6; formed H-C in C 104.7, C-Cl in CCC1CCC(Cl)(Cl)C([N+](=O)[O-])C1 78.0; ΔH 182.2 - 182.7 = -0.5 kcal/mol